## Calculated reaction enthalpies from bond strengths (isolated molecules, 298.15 K, bond dissociation enthalpies in kJ/mol, machine-learned potential, ±2 kJ/mol)

O=S(=O)(OCBr)c1ccccc1 + methane, C → bromoethane, CCBr + O=S(=O)(O)c1ccccc1
Broken: C-O in O=S(=O)(OCBr)c1ccccc1 358.2, C-H in methane, C 438.0
Formed: C-C in bromoethane, CCBr 377.6, O-H in O=S(=O)(O)c1ccccc1 452.3
ΔH = 796.2 - 829.9 = -33.7 kJ/mol

O=S(=O)(OCCF)c1ccccc1 + methane, C → CCOS(=O)(=O)c1ccccc1 + fluoromethane, CF
Broken: C-C in O=S(=O)(OCCF)c1ccccc1 384.1, C-H in methane, C 438.0
Formed: C-C in CCOS(=O)(=O)c1ccccc1 384.6, C-H in fluoromethane, CF 422.7
ΔH = 822.1 - 807.3 = 14.8 kJ/mol

O=S(=O)(OCOc1ccccc1)c1ccccc1 + hydrogen sulfide, S → O=S(=O)(OCS)c1ccccc1 + phenol, Oc1ccccc1
Broken: C-O in O=S(=O)(OCOc1ccccc1)c1ccccc1 305.8, S-H in hydrogen sulfide, S 380.5
Formed: C-S in O=S(=O)(OCS)c1ccccc1 310.8, O-H in phenol, Oc1ccccc1 366.6
ΔH = 686.3 - 677.4 = 8.9 kJ/mol